## Bond lengths and angles (calculated, gas phase, atoms numbered as in the SMILES, hydrogens last)

### CCCNCBr

| bond | length (Å) |
| --- | --- |
| C1-C2 | 1.521 |
| C2-C3 | 1.519 |
| C3-N4 | 1.456 |
| N4-C5 | 1.391 |
| C5-Br6 | 2.041 |
| C1-H7 | 1.089 |
| C1-H8 | 1.090 |
| C1-H9 | 1.088 |
| C2-H10 | 1.094 |
| C2-H11 | 1.091 |
| C3-H12 | 1.095 |
| C3-H13 | 1.093 |
| N4-H14 | 1.011 |
| C5-H15 | 1.082 |
| C5-H16 | 1.083 |

| angle | value (degrees) |
| --- | --- |
| C1-C2-C3 | 113.3 |
| C2-C3-N4 | 110.8 |
| C3-N4-C5 | 116.7 |
| N4-C5-Br6 | 114.9 |

### CCCNCC

| bond | length (Å) |
| --- | --- |
| C1-C2 | 1.521 |
| C2-C3 | 1.517 |
| C3-N4 | 1.454 |
| N4-C5 | 1.455 |
| C5-C6 | 1.515 |
| C1-H7 | 1.090 |
| C1-H8 | 1.089 |
| C1-H9 | 1.090 |
| C2-H10 | 1.091 |
| C2-H11 | 1.093 |
| C3-H12 | 1.093 |
| C3-H13 | 1.102 |
| N4-H14 | 1.014 |
| C5-H15 | 1.092 |
| C5-H16 | 1.100 |
| C6-H17 | 1.088 |
| C6-H18 | 1.089 |
| C6-H19 | 1.091 |

| angle | value (degrees) |
| --- | --- |
| C1-C2-C3 | 112.1 |
| C2-C3-N4 | 111.3 |
| C3-N4-C5 | 112.8 |
| N4-C5-C6 | 110.7 |

### CCCNCC(N)=O

| bond | length (Å) |
| --- | --- |
| C1-C2 | 1.521 |
| C2-C3 | 1.516 |
| C3-N4 | 1.460 |
| N4-C5 | 1.454 |
| C5-C6 | 1.522 |
| C6-N7 | 1.351 |
| C6=O8 | 1.216 |
| C1-H9 | 1.088 |
| C1-H10 | 1.090 |
| C1-H11 | 1.090 |
| C2-H12 | 1.091 |
| C2-H13 | 1.093 |
| C3-H14 | 1.099 |
| C3-H15 | 1.093 |
| N4-H16 | 1.011 |
| C5-H17 | 1.090 |
| C5-H18 | 1.095 |
| N7-H19 | 1.004 |
| N7-H20 | 1.002 |

| angle | value (degrees) |
| --- | --- |
| C1-C2-C3 | 112.0 |
| C2-C3-N4 | 111.2 |
| C3-N4-C5 | 112.6 |
| N4-C5-C6 | 113.0 |
| C5-C6-N7 | 114.4 |
| C5-C6-O8 | 121.4 |
| N7-C6-O8 | 124.2 |

### CCCNCCC

| bond | length (Å) |
| --- | --- |
| C1-C2 | 1.523 |
| C2-C3 | 1.519 |
| C3-N4 | 1.455 |
| N4-C5 | 1.454 |
| C5-C6 | 1.517 |
| C6-C7 | 1.521 |
| C1-H8 | 1.089 |
| C1-H9 | 1.091 |
| C1-H10 | 1.090 |
| C2-H11 | 1.091 |
| C2-H12 | 1.092 |
| C3-H13 | 1.102 |
| C3-H14 | 1.092 |
| N4-H15 | 1.012 |
| C5-H16 | 1.093 |
| C5-H17 | 1.102 |
| C6-H18 | 1.094 |
| C6-H19 | 1.090 |
| C7-H20 | 1.090 |
| C7-H21 | 1.089 |
| C7-H22 | 1.090 |

| angle | value (degrees) |
| --- | --- |
| C1-C2-C3 | 113.2 |
| C2-C3-N4 | 111.7 |
| C3-N4-C5 | 112.6 |
| N4-C5-C6 | 111.3 |
| C5-C6-C7 | 112.1 |